**Computed bonds broken and formed (gas phase, 298.15 K, bond dissociation enthalpies in kJ/mol, ±2 kJ/mol)**

CCCOCCCO + Cl → CCCOCCCl + CO: ΔH 48.0 kJ/mol
  broken: C-C in CCCOCCCO 373.8, Cl-H in Cl 431.1
  formed: C-Cl in CCCOCCCl 355.3, C-H in CO 401.6